Calculated positions (bohr), molecules relaxed and distorted. Atoms in the order of the SMILES, hydrogens last

CC(=O)N[C@H]1C=N1

Relaxed:
atom x y z
C1 -2.642 1.873 2.403
C2 -0.509 1.243 0.623
O3 1.245 2.684 0.245
N4 -0.715 -1.025 -0.596
C5 1.225 -1.983 -2.182
C6 3.771 -1.092 -1.918
N7 3.511 -3.223 -0.899
H8 -3.938 3.150 1.443
H9 -3.686 0.214 3.023
H10 -1.868 2.854 4.031
H11 -2.114 -2.201 -0.087
H12 0.562 -2.862 -3.900
H13 5.158 0.369 -2.186

0.0545 hartree higher:
atom x y z
C1 -2.642 1.863 2.488
C2 -0.462 1.311 0.653
O3 1.276 2.669 0.258
N4 -0.873 -1.090 -0.525
C5 1.319 -2.121 -2.156
C6 3.738 -1.020 -1.974
N7 3.523 -3.322 -0.918
H8 -4.000 3.293 1.505
H9 -3.600 0.240 3.040
H10 -1.773 2.828 4.212
H11 -1.996 -2.184 -0.089
H12 0.510 -2.988 -3.940
H13 5.191 0.424 -2.178

[N-]=[N+]=CCc1ccc(N)cc1

Relaxed:
atom x y z
N1 2.741 5.272 -0.687
N2 2.261 4.198 -2.495
C3 1.700 2.939 -4.516
C4 0.346 0.433 -4.331
C5 -0.142 -0.348 -1.644
C6 1.646 -1.727 -0.291
C7 1.254 -2.369 2.222
C8 -0.954 -1.629 3.458
N9 -1.414 -2.368 5.951
C10 -2.753 -0.244 2.116
C11 -2.339 0.387 -0.397
H12 2.267 3.801 -6.272
H13 -1.445 0.549 -5.353
H14 1.478 -1.012 -5.275
H15 3.376 -2.311 -1.214
H16 2.660 -3.458 3.230
H17 -2.608 -1.224 6.892
H18 0.161 -2.695 6.968
H19 -4.482 0.333 3.043
H20 -3.753 1.470 -1.402

0.2405 hartree higher:
atom x y z
N1 3.098 5.051 -0.583
N2 2.270 4.244 -2.375
C3 1.381 2.920 -4.666
C4 0.426 0.639 -4.350
C5 -0.271 -0.255 -1.655
C6 1.538 -1.710 -0.375
C7 1.491 -2.132 2.397
C8 -0.934 -1.763 3.667
N9 -1.610 -2.689 5.913
C10 -2.671 -0.084 2.077
C11 -2.361 0.482 -0.587
H12 2.245 4.057 -6.313
H13 -1.700 0.538 -5.350
H14 1.660 -1.176 -5.376
H15 3.427 -2.211 -0.885
H16 2.402 -3.623 3.150
H17 -2.609 -1.110 6.745
H18 0.310 -3.032 6.524
H19 -4.610 0.596 3.101
H20 -3.436 1.237 -1.465

C=C[C@H](S/C=C/C#N)c1ccc(C)cc1

0.0102 hartree higher:
atom x y z
C1 -2.101 2.065 5.391
C2 -2.310 0.735 3.160
C3 -0.485 1.444 1.023
S4 -2.277 2.746 -1.658
C5 -3.598 5.404 -0.272
C6 -4.632 7.297 -1.612
C7 -5.791 9.388 -0.372
N8 -6.732 11.104 0.615
C9 0.901 -0.832 0.014
C10 3.527 -0.850 -0.060
C11 4.824 -2.939 -0.990
C12 3.533 -5.053 -1.872
C13 4.925 -7.325 -2.854
C14 0.896 -5.020 -1.801
C15 -0.409 -2.944 -0.872
H16 -0.732 3.549 5.725
H17 -3.368 1.591 6.921
H18 -3.581 -0.626 2.876
H19 0.885 2.874 1.589
H20 -3.626 5.448 1.775
H21 -4.629 7.308 -3.655
H22 4.567 0.780 0.605
H23 6.868 -2.915 -1.038
H24 6.895 -6.879 -3.228
H25 4.075 -8.011 -4.599
H26 4.870 -8.866 -1.488
H27 -0.150 -6.637 -2.492
H28 -2.453 -2.957 -0.862

Relaxed:
atom x y z
C1 -2.101 2.065 5.391
C2 -2.200 0.853 3.186
C3 -0.485 1.444 1.023
S4 -2.277 2.746 -1.658
C5 -3.598 5.404 -0.272
C6 -4.632 7.297 -1.612
C7 -5.791 9.388 -0.372
N8 -6.732 11.104 0.615
C9 0.901 -0.832 0.014
C10 3.527 -0.850 -0.060
C11 4.824 -2.939 -0.990
C12 3.533 -5.053 -1.872
C13 4.925 -7.325 -2.854
C14 0.896 -5.020 -1.801
C15 -0.409 -2.944 -0.872
H16 -0.732 3.549 5.725
H17 -3.368 1.591 6.921
H18 -3.581 -0.626 2.876
H19 0.885 2.874 1.589
H20 -3.626 5.448 1.775
H21 -4.629 7.308 -3.655
H22 4.567 0.780 0.605
H23 6.868 -2.915 -1.038
H24 6.895 -6.879 -3.228
H25 4.075 -8.011 -4.599
H26 4.870 -8.866 -1.488
H27 -0.150 -6.637 -2.492
H28 -2.453 -2.957 -0.862

N#C/C(O)=C/C(=O)Cc1ccc([N+](=O)[O-])cc1

0.0108 hartree higher:
atom x y z
N1 2.040 -6.402 -7.593
C2 1.709 -4.314 -7.037
C3 1.337 -1.726 -6.275
O4 0.185 -0.301 -7.974
C5 2.147 -0.919 -3.979
C6 1.773 1.704 -3.256
O7 0.714 3.219 -4.673
C8 2.652 2.515 -0.661
C9 0.851 1.507 1.308
C10 -1.656 2.575 1.326
C11 -3.313 1.530 3.190
C12 -2.521 -0.370 4.813
N13 -4.316 -1.367 6.682
O14 -6.414 -0.407 6.760
O15 -3.599 -3.094 8.036
C16 -0.101 -1.359 4.739
C17 1.584 -0.401 2.968
H18 0.070 1.398 -7.197
H19 3.056 -2.234 -2.717
H20 2.697 4.571 -0.631
H21 4.548 1.789 -0.317
H22 -2.186 3.929 0.134
H23 -5.217 2.243 3.320
H24 0.429 -2.833 6.043
H25 3.488 -1.140 2.888

Relaxed:
atom x y z
N1 2.040 -6.402 -7.593
C2 1.709 -4.314 -7.037
C3 1.337 -1.726 -6.275
O4 0.185 -0.301 -7.974
C5 2.147 -0.919 -3.979
C6 1.773 1.704 -3.256
O7 0.714 3.219 -4.673
C8 2.652 2.515 -0.661
C9 0.851 1.507 1.308
C10 -1.608 2.457 1.429
C11 -3.313 1.530 3.190
C12 -2.521 -0.370 4.813
N13 -4.316 -1.367 6.682
O14 -6.414 -0.407 6.760
O15 -3.599 -3.094 8.036
C16 -0.101 -1.359 4.739
C17 1.584 -0.401 2.968
H18 0.070 1.398 -7.197
H19 3.056 -2.234 -2.717
H20 2.697 4.571 -0.631
H21 4.548 1.789 -0.317
H22 -2.186 3.929 0.134
H23 -5.217 2.243 3.320
H24 0.429 -2.833 6.043
H25 3.488 -1.140 2.888

SC/C=C/c1cccs1

Relaxed:
atom x y z
S1 1.224 -4.399 -6.251
C2 -0.117 -4.672 -3.091
C3 -0.761 -2.170 -1.984
C4 0.337 -1.267 0.109
C5 -0.163 1.166 1.274
C6 0.931 2.092 3.436
C7 0.057 4.542 4.099
C8 -1.689 5.439 2.426
S9 -2.278 3.323 0.049
H10 3.152 -2.907 -5.592
H11 -1.805 -5.822 -3.368
H12 1.174 -5.714 -1.876
H13 -2.151 -1.051 -2.994
H14 1.739 -2.412 1.074
H15 2.314 1.038 4.504
H16 0.695 5.585 5.730
H17 -2.659 7.228 2.459

0.0172 hartree higher:
atom x y z
S1 1.202 -4.365 -6.291
C2 -0.019 -4.566 -3.112
C3 -0.747 -2.168 -1.933
C4 0.307 -1.216 0.083
C5 -0.154 1.172 1.352
C6 1.022 2.063 3.493
C7 0.063 4.566 4.133
C8 -1.664 5.368 2.525
S9 -2.300 3.299 0.060
H10 3.183 -2.932 -5.583
H11 -1.830 -5.852 -3.323
H12 1.193 -5.652 -1.885
H13 -2.225 -1.069 -2.992
H14 1.736 -2.365 1.108
H15 2.337 1.018 4.525
H16 0.712 5.557 5.715
H17 -2.690 7.249 2.418

O=CC[C@H](CCF)c1ccc(F)cc1

Relaxed:
atom x y z
O1 4.621 2.931 4.706
C2 5.240 1.032 3.608
C3 3.682 -0.278 1.623
C4 1.060 0.849 1.206
C5 -0.670 0.299 3.464
C6 -3.260 1.458 3.187
F7 -3.047 4.067 2.946
C8 -0.077 -0.085 -1.241
C9 -0.839 1.620 -3.097
C10 -1.913 0.796 -5.353
C11 -2.223 -1.769 -5.718
F12 -3.258 -2.589 -7.885
C13 -1.503 -3.526 -3.920
C14 -0.432 -2.661 -1.685
H15 7.090 0.143 4.002
H16 4.793 -0.210 -0.122
H17 3.582 -2.283 2.127
H18 1.270 2.895 1.074
H19 -0.913 -1.743 3.676
H20 0.210 1.012 5.184
H21 -4.425 1.083 4.842
H22 -4.224 0.769 1.502
H23 -0.600 3.625 -2.773
H24 -2.507 2.108 -6.799
H25 -1.780 -5.515 -4.283
H26 0.127 -4.030 -0.272

0.0183 hartree higher:
atom x y z
O1 4.635 2.952 4.691
C2 5.183 1.064 3.654
C3 3.670 -0.222 1.571
C4 1.052 0.910 1.174
C5 -0.765 0.332 3.487
C6 -3.261 1.434 3.173
F7 -3.050 4.058 2.921
C8 0.034 -0.098 -1.210
C9 -0.833 1.576 -3.071
C10 -1.865 0.811 -5.255
C11 -2.256 -1.756 -5.709
F12 -3.278 -2.601 -7.891
C13 -1.511 -3.486 -3.966
C14 -0.451 -2.661 -1.686
H15 7.049 0.143 4.010
H16 4.830 -0.239 -0.168
H17 3.610 -2.264 2.075
H18 1.255 2.892 1.048
H19 -0.902 -1.751 3.724
H20 0.219 0.965 5.199
H21 -4.451 1.155 4.799
H22 -4.144 0.751 1.549
H23 -0.585 3.604 -2.820
H24 -2.518 2.196 -6.783
H25 -1.752 -5.492 -4.293
H26 0.172 -4.056 -0.268

CN(/C=C\CCO)Cc1ccc(Cl)cc1

0.0681 hartree higher:
atom x y z
C1 1.042 -4.032 -1.306
N2 -0.347 -2.155 0.399
C3 -1.819 -3.583 2.172
C4 -2.518 -2.869 4.335
C5 -1.992 -0.246 5.503
C6 0.947 0.123 6.217
O7 2.437 0.428 4.197
C8 -2.007 -0.538 -1.130
C9 -0.481 1.145 -2.706
C10 1.049 2.968 -1.694
C11 2.565 4.586 -3.232
C12 2.401 4.609 -5.745
Cl13 4.011 6.599 -7.510
C14 0.622 2.776 -6.815
C15 -0.714 1.300 -5.354
H16 1.972 -2.849 -2.501
H17 2.228 -5.015 -0.029
H18 -0.217 -5.233 -2.353
H19 -2.508 -5.556 1.687
H20 -3.818 -3.946 5.660
H21 -2.474 1.348 4.193
H22 -3.089 0.018 7.275
H23 1.365 -1.566 7.385
H24 0.998 1.872 7.527
H25 1.734 -0.586 2.632
H26 -3.156 0.432 0.098
H27 -3.268 -1.653 -2.336
H28 1.467 2.961 0.373
H29 3.856 5.907 -2.267
H30 0.433 2.873 -8.954
H31 -2.070 -0.113 -6.300

Relaxed:
atom x y z
C1 1.093 -3.925 -1.224
N2 -0.377 -2.235 0.385
C3 -1.836 -3.640 2.167
C4 -2.555 -2.764 4.422
C5 -1.925 -0.227 5.553
C6 0.853 0.055 6.276
O7 2.440 0.419 4.160
C8 -1.989 -0.547 -1.130
C9 -0.466 1.240 -2.735
C10 1.203 2.947 -1.616
C11 2.600 4.611 -3.088
C12 2.317 4.566 -5.698
Cl13 4.058 6.638 -7.540
C14 0.674 2.885 -6.854
C15 -0.707 1.225 -5.355
H16 2.238 -2.820 -2.523
H17 2.338 -5.066 -0.053
H18 -0.130 -5.192 -2.325
H19 -2.377 -5.539 1.595
H20 -3.685 -4.036 5.557
H21 -2.404 1.312 4.263
H22 -3.070 0.038 7.245
H23 1.450 -1.604 7.362
H24 1.080 1.713 7.479
H25 1.766 -0.588 2.778
H26 -3.165 0.514 0.185
H27 -3.259 -1.656 -2.342
H28 1.437 2.964 0.416
H29 3.895 5.934 -2.227
H30 0.489 2.874 -8.886
H31 -1.989 -0.097 -6.244